## Reaction thermochemistry, calculated (isolated molecules, 298.15 K, ±0.04 eV)

| reaction | heat of reaction (eV) | ΔG (eV) |
| --- | --- | --- |
| COC(=O)c1ccc2cccc(SC)c2c1 + hydrogen peroxide, OO → COC(=O)c1ccc2cccc(S(C)=O)c2c1 + water, O | -2.207 | -2.132 |
| COC(=O)c1ccc2cccc(SC)c2c1 + water, O → methanol, CO + CSc1cccc2ccc(C(=O)O)cc12 | 0.215 | 0.159 |
| COC(=O)c1ccc2cccc([N+](=O)[O-])c2c1 + methane, C → methyl formate, COC=O + Cc1ccc2cccc([N+](=O)[O-])c2c1 | 0.377 | 0.261 |
| COC(=O)c1ccc2cccc([N+](=O)[O-])c2c1 + water, O → methanol, CO + O=C(O)c1ccc2cccc([N+](=O)[O-])c2c1 | 0.227 | 0.173 |
| COC(=O)c1cccc2ccc(C#N)cc12 + chlorine, ClCl → COC(=O)c1cccc2c(Cl)cc(C#N)cc12 + hydrogen chloride, Cl | -1.206 | -1.177 |
| COC(=O)c1cccc2ccc(C#N)cc12 + water, O → COC(=O)c1cccc2ccc(C(N)=O)cc12 | -0.816 | -0.322 |